# Computed isomers (gas phase, 298.15 K)

## C14H21NO (±0.7 kcal/mol)

| isomer | relative enthalpy (kcal/mol) |
| --- | --- |
| CCCNC(=O)c1cccc(C(C)(C)C)c1 | 0.0 |
| CC(C)C(NC(=O)c1ccccc1)C(C)C | 0.1 |
| CO/C(CCc1ccccc1)=N/CC(C)C | 25.0 |
| c1cncc(OCC2CCCCCCC2)c1 | 34.2 |
| CC(C)c1coc(/C=C/[C@@H]2CCCCN2)c1 | 39.1 |

## C14H17NO3 (±0.3 kcal/mol)

| isomer | relative enthalpy (kcal/mol) |
| --- | --- |
| C=C[C@@H](O/C=C\NC(C)=O)c1ccc(OC)cc1 | 0.0 |
| C=C[C@@H](O/C=C/NC(C)=O)c1ccc(OC)cc1 | 3.3 |

## C7H13NO (±0.19 kcal/mol)

| isomer | relative enthalpy (kcal/mol) |
| --- | --- |
| CC(=O)[C@@H]1CCC[C@H]1N | 0.0 |
| CC(=O)[C@@H]1CCC[C@@H]1N | 0.0 |